# Enthalpies of homolysis (calculated, isolated molecules, 298.15 K, some bonds left out, machine-learned potential, ±0.5 kcal/mol)

## O=CCOC(=O)CO[N+](=O)[O-]

bond: radicals formed | enthalpy of homolysis (kcal/mol)
N-O: [O]CC(=O)OCC=O + O=[N+][O-] | 42.1
C-O: [CH2]C(=O)OCC=O + [O][N+](=O)[O-] | 75.8
C-C: formyl radical, [CH]=O + [CH2]OC(=O)CO[N+](=O)[O-] | 81.6
C-O: [CH2]C=O + [O]C(=O)CO[N+](=O)[O-] | 83.2
C-H: O=[C]COC(=O)CO[N+](=O)[O-] + hydrogen atom, [H] | 90.1
C-H: O=C[CH]OC(=O)CO[N+](=O)[O-] + hydrogen atom, [H] | 90.3
C-C: O=[C]OCC=O + [CH2]O[N+](=O)[O-] | 92.1
C-O: [O]CC=O + O=[C]CO[N+](=O)[O-] | 100.8

## NCCNc1cccc(Cc2ccccc2)c1

C-N: [CH2]CN + [NH]c1cccc(Cc2ccccc2)c1 | 74.9
C-C: [CH2]N + [CH2]Nc1cccc(Cc2ccccc2)c1 | 75.2
C-H: NCCNc1cccc([CH]c2ccccc2)c1 + hydrogen atom, [H] | 83.0
C-N: amino radical, [NH2] + [CH2]CNc1cccc(Cc2ccccc2)c1 | 87.4
N-H: NCC[N]c1cccc(Cc2ccccc2)c1 + hydrogen atom, [H] | 88.6
C-H: NC[CH]Nc1cccc(Cc2ccccc2)c1 + hydrogen atom, [H] | 89.9
C-C: NCCNc1c[c]ccc1 + benzyl radical, [CH2]c1ccccc1 | 90.2
C-C: [CH2]c1cccc(NCCN)c1 + phenyl radical, [c]1ccccc1 | 90.4
C-H: N[CH]CNc1cccc(Cc2ccccc2)c1 + hydrogen atom, [H] | 93.4
N-H: [NH]CCNc1cccc(Cc2ccccc2)c1 + hydrogen atom, [H] | 100.0
C-N: [NH]CCN + [c]1cccc(Cc2ccccc2)c1 | 101.0
C-H: NCCNc1c[c]cc(Cc2ccccc2)c1 + hydrogen atom, [H] | 111.7
C-H: NCCNc1cccc(Cc2c[c]ccc2)c1 + hydrogen atom, [H] | 111.9
C-H: NCCNc1cccc(Cc2[c]cccc2)c1 + hydrogen atom, [H] | 112.4
C-H: NCCNc1[c]c(Cc2ccccc2)ccc1 + hydrogen atom, [H] | 112.5
C-H: NCCNc1[c]ccc(Cc2ccccc2)c1 + hydrogen atom, [H] | 112.6
C-H: NCCNc1cccc(Cc2cc[c]cc2)c1 + hydrogen atom, [H] | 112.7
C-H: NCCNc1cc[c]c(Cc2ccccc2)c1 + hydrogen atom, [H] | 113.6

## CSCN(C)C(=O)CCl

C-S: C[S] + [CH2]N(C)C(=O)CCl | 67.3
C-S: methyl radical, [CH3] + CN(C[S])C(=O)CCl | 75.4
C-Cl: [CH2]C(=O)N(C)CSC + chlorine atom, [Cl] | 78.5
C-C: CSCN(C)[C]=O + [CH2]Cl | 81.3
C-N: [CH2]SC + C[N]C(=O)CCl | 83.9
C-N: CSC[N]C(=O)CCl + methyl radical, [CH3] | 89.8
C-N: C[N]CSC + O=[C]CCl | 91.6
C-H: CS[CH]N(C)C(=O)CCl + hydrogen atom, [H] | 92.3
C-H: CSCN(C)C(=O)[CH]Cl + hydrogen atom, [H] | 93.7
C-H: [CH2]N(CSC)C(=O)CCl + hydrogen atom, [H] | 94.3
C-H: [CH2]SCN(C)C(=O)CCl + hydrogen atom, [H] | 94.7